## Fish of single atoms of C and Mg, C8Mg6, calculated

Start (Å):
C 5.16 -0.00 0.01
Mg 3.56 0.77 0.03
Mg 2.02 1.78 -0.03
Mg 0.33 2.48 -0.03
C -1.08 1.68 -0.00
C -3.97 -0.90 -0.12
C -5.22 -1.90 0.11
C -5.21 0.01 -0.07
Mg -5.19 1.85 -0.05
Mg -3.95 0.85 -0.04
C -1.21 -1.64 0.01
Mg 0.33 -2.34 0.09
C 1.95 -1.62 0.08
C 3.64 -0.91 -0.07

Relaxed: C8Mg6
Energy released: 1017 kcal/mol, ±2%

Relaxed positions (Å):
C 5.09 -0.79 -1.25
Mg 3.96 0.63 -0.10
Mg 1.27 1.17 0.63
Mg -2.00 1.11 -0.85
C -3.98 1.30 -0.40
C -3.64 -0.45 1.86
C -4.87 -0.01 1.70
C -3.95 0.51 0.67
Mg -6.00 1.28 0.35
Mg -1.64 -0.66 1.45
C -0.40 0.13 0.03
Mg 0.79 -1.13 -1.04
C 2.66 -1.71 -1.67
C 3.87 -1.27 -1.48

Heated to 2200 K, 1.5 ps at each temperature: C8Mg5 and Mg

---

## Fish of single atoms of O and Si, Si9O6

Start (Å):
Si (5.01, -0.06, -0.05); O (3.41, 0.80, 0.07); Si (1.86, 1.51, -0.02); Si (0.15, 2.20, 0.03); Si (-1.03, 1.59, 0.05); O (-2.47, 0.30, -0.02); O (-3.67, -0.81, -0.05); Si (-4.95, -1.69, -0.03); O (-4.99, -0.00, -0.02); Si (-4.91, 1.79, 0.06); Si (-3.67, 0.81, -0.02); O (-1.17, -1.43, -0.01); Si (0.26, -2.35, -0.01); Si (1.90, -1.57, 0.00); O (3.40, -0.79, -0.07)

Relaxed: Si9O6
Energy released: 5663 kJ/mol, ±2%

Relaxed positions (Å):
Si (4.83, -0.46, 0.07); O (3.87, 0.90, 0.04); Si (2.20, 0.90, 0.02); Si (0.88, 2.68, 0.00); Si (-0.57, 0.95, -0.01); O (-2.15, 1.36, -0.02); O (-3.78, -0.78, -0.05); Si (-5.29, -1.49, -0.09); O (-6.25, -0.14, -0.09); Si (-5.94, 1.53, -0.06); Si (-3.69, 0.86, -0.03); O (-0.60, -0.67, -0.00); Si (-0.12, -2.27, 0.00); Si (2.05, -1.38, 0.05); O (3.68, -1.69, 0.07)

---

## Spiral of single atoms of H and Li, H14Li14

Start (Å):
Li (-1.66, -0.04, 0.04); H (-1.26, -1.69, 0.03); Li (0.12, -2.39, 0.03); H (1.69, -2.15, -0.03); Li (2.85, -0.94, -0.05); H (3.16, 0.72, -0.05); Li (2.77, 2.13, 0.04); H (1.54, 3.36, -0.01); Li (0.05, 3.88, -0.04); H (-1.51, 3.86, -0.06); Li (-3.06, 3.00, 0.07); H (-4.12, 1.89, -0.04); Li (-4.70, 0.37, -0.08); H (-4.71, -1.28, -0.08); Li (-4.15, -2.82, -0.01); H (-3.16, -4.15, -0.06); Li (-1.80, -4.90, -0.03); H (-0.22, -5.40, -0.06); Li (1.32, -5.46, -0.05); H (2.97, -5.02, -0.03); Li (4.34, -4.03, -0.03); H (5.38, -2.93, 0.05); Li (6.01, -1.36, 0.06); H (6.26, 0.23, -0.01); Li (6.08, 1.90, -0.01); H (5.59, 3.32, -0.02); Li (4.72, 4.78, 0.01); H (3.55, 5.93, -0.08)

Relaxed: H14Li14
Energy released: 110 kcal/mol, ±2%

Heated to 2200 K, 1.5 ps at each temperature: H5Li5, 2 H3Li3, H2Li2 and HLi

---

## Spring of single atoms of Be, Be25

Start (Å):
Be (2.19, 0.07, -0.02); Be (1.69, 1.38, 0.32); Be (0.65, 1.97, 0.64); Be (-0.77, 2.00, 0.85); Be (-1.87, 1.18, 1.18); Be (-2.14, -0.13, 1.29); Be (-1.55, -1.55, 1.80); Be (-0.41, -2.17, 1.96); Be (0.90, -1.91, 2.36); Be (1.89, -1.00, 2.65); Be (2.16, 0.41, 2.84); Be (1.47, 1.56, 3.19); Be (0.18, 2.08, 3.53); Be (-1.11, 1.81, 3.72); Be (-2.03, 0.76, 3.98); Be (-2.04, -0.53, 4.26); Be (-1.23, -1.63, 4.61); Be (0.03, -2.14, 4.90); Be (1.23, -1.67, 5.27); Be (1.95, -0.55, 5.47); Be (2.09, 0.74, 5.82); Be (1.18, 1.74, 6.03); Be (-0.16, 2.15, 6.18); Be (-1.46, 1.50, 6.72); Be (-2.07, 0.28, 6.99)

Relaxed: Be25
Energy released: 10129 kJ/mol, ±2%

Relaxed positions (Å):
Be 1.73 -1.12 1.64
Be 2.80 0.69 2.03
Be 0.69 1.09 2.14
Be -1.44 2.16 2.15
Be -3.07 1.44 3.08
Be -1.68 -0.03 1.97
Be -1.71 -2.02 2.70
Be 0.11 -2.65 1.83
Be 1.64 -2.58 3.13
Be 0.87 -1.47 4.75
Be 2.51 -0.67 3.57
Be 2.16 2.58 2.66
Be 0.14 2.81 3.34
Be -1.91 2.81 4.03
Be -2.28 0.96 5.05
Be -2.88 -0.50 3.61
Be -1.28 -1.26 4.61
Be -0.27 -2.99 3.84
Be 0.07 -0.83 2.83
Be 1.21 0.71 4.38
Be 3.17 1.42 3.90
Be 1.66 2.71 4.72
Be -0.40 2.17 5.24
Be -0.29 0.12 5.67
Be -0.79 0.79 3.65

---

## Spring of single atoms of C, C25

Start (Å):
C (1.91, -0.03, -0.07); C (1.50, 1.10, 0.30); C (0.44, 1.79, 0.45); C (-0.65, 1.89, 0.72); C (-1.73, 0.94, 1.04); C (-1.98, -0.16, 1.23); C (-1.53, -1.22, 1.56); C (-0.38, -1.89, 1.89); C (0.90, -1.65, 2.13); C (1.63, -0.90, 2.30); C (1.92, 0.29, 2.63); C (1.47, 1.48, 2.90); C (0.19, 1.88, 3.05); C (-1.01, 1.63, 3.52); C (-1.84, 0.69, 3.78); C (-1.85, -0.58, 4.01); C (-1.08, -1.52, 4.09); C (-0.14, -1.98, 4.39); C (1.21, -1.55, 4.72); C (1.66, -0.58, 4.88); C (1.87, 0.61, 5.22); C (1.02, 1.68, 5.50); C (-0.17, 1.92, 5.88); C (-1.45, 1.36, 6.03); C (-1.93, 0.39, 6.24)

Relaxed: C25
Energy released: 544 kcal/mol, ±2%

---

## Star of single atoms of Mg and O, Mg10O11

Start (Å):
O 0.07 6.65 -0.01
Mg -0.57 4.85 -0.02
O -1.12 3.09 0.01
Mg -1.78 1.29 -0.06
O -2.40 -0.70 0.04
Mg -3.03 -2.57 0.07
O -3.63 -4.32 -0.08
Mg -1.70 -3.86 0.10
O -0.20 -2.68 -0.10
Mg 1.42 -1.65 -0.07
O 2.98 -0.41 -0.01
Mg 4.59 0.67 -0.01
O 6.17 1.91 0.04
Mg 2.74 2.19 -0.03
O 1.03 2.08 -0.02
Mg -2.87 2.17 -0.06
O -4.84 1.99 0.10
Mg -4.45 0.66 0.07
O 1.75 -3.92 0.00
Mg 3.41 -4.99 0.03
O 2.99 -2.54 0.02

Relaxed: Mg10O11
Energy released: 39.6 eV, ±2%

Relaxed positions (Å):
O 0.52 5.69 -0.12
Mg 0.02 3.88 -0.09
O -1.81 3.29 -0.10
Mg -1.15 1.46 -0.04
O -2.54 0.14 0.03
Mg -1.91 -1.65 0.05
O -2.35 -3.45 0.11
Mg -0.53 -3.76 0.07
O -0.01 -1.88 -0.00
Mg 1.83 -1.89 -0.00
O 3.04 -0.50 -0.02
Mg 4.68 0.36 -0.01
O 4.17 2.08 -0.01
Mg 2.40 1.43 -0.03
O 0.64 2.06 -0.04
Mg -3.59 3.62 -0.08
O -4.97 2.45 0.00
Mg -4.25 0.80 0.05
O 1.15 -4.76 0.08
Mg 2.85 -5.65 0.10
O 2.35 -3.79 0.06